Computed conformers (isolated molecules, atoms numbered as in the SMILES, hydrogens last, machine-learned potential, ±0.1 kcal/mol)

**CC(=O)Nc1nc(C(=O)O)c[nH]1**

conformer	shape	energy above the lowest (kcal/mol)
1	C1-C2-N4-C5 -180°; C2-N4-C5-N6 180°; N6-C7-C8-O9 -180°; C7-C8-O10-H17 0°; hydrogen bond O10-H···N6 2.10 Å; hydrogen bond N12-H···O3 2.02 Å	0.00
2	C1-C2-N4-C5 180°; C2-N4-C5-N6 -180°; N6-C7-C8-O9 -179°; C7-C8-O10-H17 -180°; hydrogen bond N12-H···O3 2.03 Å	1.35
3	C1-C2-N4-C5 180°; C2-N4-C5-N6 -180°; N6-C7-C8-O9 1°; C7-C8-O10-H17 -180°; hydrogen bond N12-H···O3 2.03 Å	1.71

**CC(=O)Nc1nc(C=O)c[nH]1**

conformer	shape	energy above the lowest (kcal/mol)
1	C1-C2-N4-C5 -180°; C2-N4-C5-N6 180°; N6-C7-C8-O9 -180°; hydrogen bond N11-H···O3 2.03 Å	0.00
2	C1-C2-N4-C5 180°; C2-N4-C5-N6 180°; N6-C7-C8-O9 0°; hydrogen bond N11-H···O3 2.02 Å	1.97

**CC(=O)Nc1nc(Cc2ccccc2)c[nH]1**

conformer	shape	energy above the lowest (kcal/mol)
1	C1-C2-N4-C5 179°; C2-N4-C5-N6 -180°; N6-C7-C8-C9 179°; C7-C8-C9-C10 -94°; hydrogen bond N16-H···O3 2.06 Å	0.00
2	C1-C2-N4-C5 179°; C2-N4-C5-N6 179°; N6-C7-C8-C9 76°; C7-C8-C9-C10 119°; hydrogen bond N16-H···O3 2.05 Å	0.75
3	C1-C2-N4-C5 -179°; C2-N4-C5-N6 179°; N6-C7-C8-C9 -69°; C7-C8-C9-C10 96°; hydrogen bond N16-H···O3 2.05 Å	0.88
4	C1-C2-N4-C5 1°; C2-N4-C5-N6 -1°; N6-C7-C8-C9 177°; C7-C8-C9-C10 -88°	7.69

**CC(=O)Nc1nc(S(C)(=O)=O)c[nH]1**

conformer	shape	energy above the lowest (kcal/mol)
1	C1-C2-N4-C5 177°; C2-N4-C5-N6 -178°; N6-C7-S8-C9 61°; hydrogen bond N13-H···O3 2.03 Å	0.00
2	C1-C2-N4-C5 180°; C2-N4-C5-N6 -180°; N6-C7-S8-C9 -62°; hydrogen bond N13-H···O3 2.03 Å	0.08
3	C1-C2-N4-C5 180°; C2-N4-C5-N6 -180°; N6-C7-S8-C9 1°; hydrogen bond N13-H···O3 2.02 Å	2.71

**CC(=O)Nc1ncc[nH]1**

conformer	shape	energy above the lowest (kcal/mol)
1	C1-C2-N4-C5 180°; C2-N4-C5-N6 -180°; hydrogen bond N9-H···O3 2.05 Å	0.00
2	C1-C2-N4-C5 -180°; C2-N4-C5-N6 180°; hydrogen bond N9-H···O3 2.06 Å	0.18
3	C1-C2-N4-C5 -1°; C2-N4-C5-N6 0°	8.03

**CC(=O)Oc1c[nH]c(-c2ccccc2)n1**

conformer	shape	energy above the lowest (kcal/mol)
1	C1-C2-O4-C5 180°; C2-O4-C5-C6 -1°; N7-C8-C9-C10 1°	0.00
2	C1-C2-O4-C5 173°; C2-O4-C5-C6 98°; N7-C8-C9-C10 7°	1.77
3	C1-C2-O4-C5 -7°; C2-O4-C5-C6 121°; N7-C8-C9-C10 -178°	4.08
4	C1-C2-O4-C5 7°; C2-O4-C5-C6 -121°; N7-C8-C9-C10 -11°	4.14